Bonds broken and formed, computed (isolated molecules, 298.15 K, bond dissociation enthalpies in kJ/mol, ±3 kJ/mol):

CC(=O)CCc1cccc([N+](=O)[O-])c1 + F (hydrogen fluoride) → CC(=O)CCc1cc(F)cc([N+](=O)[O-])c1 + [H][H] (hydrogen): ΔH 81.9 kJ/mol
  broken: C-H in CC(=O)CCc1cccc([N+](=O)[O-])c1 474.1, F-H in F (hydrogen fluoride) 570.3
  formed: C-F in CC(=O)CCc1cc(F)cc([N+](=O)[O-])c1 527.1, H-H in [H][H] (hydrogen) 435.4